# Tautomeric equilibria, computed (isolated molecules, 298.15 K, ±0.016 to 0.04 eV)

tautomer A	tautomer B	ΔH (A to B) (eV)	ΔG (A to B) (eV)
CC(C)c1cnc[nH]1	CC(C)c1c[nH]cn1	-0.050	-0.046
CN(C)C1(CSc2ccncn2)C(=C(N)O)CCC1F	CN(C)C1(CSc2ccncn2)C(F)CCC1C(N)=O	-0.752	-0.754
CN(C)C1(CSc2ccncn2)C(F)CCC1C(=N)O	CN(C)C1(CSc2ccncn2)C(F)CCC1C(N)=O	-0.501	-0.493
C=CC(CC(C=C)c1ccccc1)NC(=C)O	C=CC(CC(C=C)c1ccccc1)NC(C)=O	-1.055	-1.060
C=CC(CC(C=C)c1ccccc1)N=C(C)O	C=CC(CC(C=C)c1ccccc1)NC(C)=O	-0.564	-0.559
NCC1CCCCC1=[N+]([O-])O	NCC1CCCCC1[N+](=O)[O-]	-0.587	-0.575
C=C(O)N1CCC(c2ccccc2)CC1	CC(=O)N1CCC(c2ccccc2)CC1	-1.026	-1.034
CC(=O)CNC(O)=C(N)[N+](=O)[O-]	CC(=O)CNC(=O)C(N)[N+](=O)[O-]	-0.310	-0.343
CC(O)=CN=C(O)C(N)=[N+]([O-])O	CC(=O)CNC(=O)C(N)[N+](=O)[O-]	-1.087	-1.134
C=C(O)CNC(O)C(=N)[N+](=O)[O-]	CC(=O)CNC(=O)C(N)[N+](=O)[O-]	-1.602	-1.661
CC(=O)CNC(=O)C(N)=[N+]([O-])O	CC(=O)CNC(=O)C(N)[N+](=O)[O-]	-0.169	-0.183